**Electron affinities of radicals, calculated (gas phase, 298.15 K, ±3 kJ/mol)**

radical	anion	electron affinity (kJ/mol)
COCN(C)C(=O)[CH]Cc1ccccc1	COCN(C)C(=O)[CH-]Cc1ccccc1	190